Relaxed molecules, calculated positions (Å). Atoms in the order of the SMILES, hydrogens last

COC(=O)/C=C\CCC(C)=O

Double bonds: C3=O4, C5=C6, C9=O11

23
COC(=O)/C=C\CCC(C)=O
C -2.045 -2.307 -2.833
O -1.764 -0.922 -2.618
C -0.799 -0.686 -1.711
O -0.219 -1.572 -1.125
C -0.583 0.763 -1.547
C 0.444 1.297 -0.873
C 1.544 0.552 -0.177
C 1.146 0.117 1.230
C 0.881 1.273 2.166
C 0.375 0.916 3.541
O 1.062 2.424 1.832
H -1.154 -2.826 -3.176
H -2.391 -2.770 -1.913
H -2.820 -2.335 -3.591
H -1.309 1.402 -2.029
H 0.485 2.376 -0.811
H 1.809 -0.337 -0.743
H 2.415 1.204 -0.110
H 1.937 -0.493 1.677
H 0.263 -0.524 1.193
H 0.339 1.804 4.165
H 1.011 0.158 3.997
H -0.625 0.489 3.455

c1ccc(CCCOc2ccccc2)cc1

Aromatic bonds: C1:C2, C1:C16, C2:C3, C3:C4, C4:C15, C9:C10, C9:C14, C10:C11, C11:C12, C12:C13, C13:C14, C15:C16

32
c1ccc(CCCOc2ccccc2)cc1
C -2.400 1.587 -2.681
C -3.473 1.058 -1.969
C -3.282 -0.035 -1.133
C -2.023 -0.621 -0.995
C -1.811 -1.771 -0.048
C -1.620 -1.308 1.401
C -0.456 -0.357 1.567
O 0.712 -1.036 1.127
C 1.873 -0.329 1.083
C 2.987 -1.030 0.614
C 4.215 -0.397 0.526
C 4.351 0.939 0.901
C 3.242 1.627 1.367
C 1.998 1.003 1.463
C -0.955 -0.082 -1.713
C -1.141 1.014 -2.551
H -2.548 2.436 -3.333
H -4.456 1.495 -2.070
H -4.122 -0.447 -0.586
H -2.669 -2.443 -0.090
H -0.936 -2.341 -0.356
H -1.467 -2.177 2.042
H -2.521 -0.797 1.747
H -0.342 -0.063 2.614
H -0.609 0.543 0.966
H 2.864 -2.065 0.329
H 5.071 -0.948 0.162
H 5.310 1.430 0.831
H 3.333 2.663 1.663
H 1.150 1.560 1.829
H 0.028 -0.523 -1.609
H -0.301 1.418 -3.100

O/N=C/C=C/c1ccco1

Double bonds: N2=C3, C4=C5
Aromatic bonds: C6:C7, C6:O10, C7:C8, C8:C9, C9:O10

17
O/N=C/C=C/c1ccco1
O -1.064 -4.164 -2.025
N -0.180 -3.279 -1.402
C -0.776 -2.179 -1.124
C -0.041 -1.121 -0.474
C -0.618 0.053 -0.158
C 0.052 1.148 0.488
C -0.387 2.384 0.868
C 0.729 3.045 1.466
C 1.758 2.164 1.404
O 1.368 1.005 0.813
H -0.514 -4.935 -2.179
H -1.825 -2.044 -1.375
H 1.000 -1.304 -0.247
H -1.662 0.221 -0.390
H -1.383 2.766 0.733
H 0.762 4.034 1.884
H 2.783 2.206 1.722

C#CCCC(=N)OCc1ccc(C)cc1

Double bond: C5=N6
Triple bond: C1#C2
Aromatic bonds: C9:C10, C9:C15, C10:C11, C11:C12, C12:C14, C14:C15

30
C#CCCC(=N)OCc1ccc(C)cc1
C -4.365 0.087 -0.797
C -3.726 0.862 -0.131
C -2.944 1.763 0.713
C -2.678 1.166 2.100
C -1.922 -0.132 2.026
N -2.213 -1.247 2.558
O -0.811 0.020 1.283
C -0.035 -1.171 1.071
C 1.056 -0.824 0.107
C 0.746 -0.500 -1.213
C 1.748 -0.158 -2.109
C 3.088 -0.136 -1.714
C 4.174 0.207 -2.695
C 3.392 -0.460 -0.394
C 2.386 -0.798 0.507
H -4.931 -0.588 -1.389
H -3.478 2.707 0.825
H -1.994 1.978 0.226
H -3.617 0.996 2.624
H -2.086 1.877 2.677
H -3.089 -1.168 3.063
H 0.361 -1.516 2.025
H -0.696 -1.945 0.683
H -0.288 -0.510 -1.534
H 1.492 0.097 -3.129
H 4.517 -0.685 -3.221
H 3.817 0.913 -3.442
H 5.033 0.645 -2.190
H 4.422 -0.441 -0.064
H 2.641 -1.039 1.531

FC[C@H]1O[C@@H]1CF

13
FC[C@H]1O[C@@H]1CF
F 1.827 -1.260 -1.084
C 1.238 -1.517 0.139
C 0.320 -0.406 0.539
O 0.884 0.905 0.571
C -0.116 0.616 -0.407
C -1.423 1.328 -0.258
F -1.963 1.122 0.996
H 0.680 -2.450 0.058
H 2.034 -1.631 0.874
H -0.324 -0.632 1.382
H 0.260 0.566 -1.422
H -2.132 0.959 -1.000
H -1.284 2.402 -0.389

C=C[C@H]([SiH3])S/C=C\OC

Double bonds: C1=C2, C6=C7

21
C=C[C@H]([SiH3])S/C=C\OC
C -1.136 1.640 0.256
C -0.806 1.021 -0.878
C 0.534 0.419 -1.138
Si 1.392 1.346 -2.541
S 0.421 -1.322 -1.653
C -0.610 -2.034 -0.429
C -0.512 -1.843 0.890
O 0.455 -1.080 1.452
C 0.269 -0.845 2.838
H -0.432 1.716 1.075
H -2.110 2.086 0.387
H -1.531 0.938 -1.682
H 1.152 0.485 -0.240
H 0.462 1.469 -3.680
H 2.607 0.625 -2.967
H 1.755 2.690 -2.053
H -1.395 -2.682 -0.789
H -1.220 -2.300 1.573
H 1.121 -0.260 3.172
H 0.236 -1.785 3.391
H -0.651 -0.284 3.015

O=C(Br)CS

Double bond: O1=C2

8
O=C(Br)CS
O 1.767 -0.785 -0.872
C 0.639 -0.618 -0.570
Br -0.620 -2.130 -0.512
C -0.022 0.676 -0.183
S -0.257 0.771 1.609
H 0.653 1.486 -0.447
H -0.970 0.787 -0.701
H -1.190 -0.187 1.673

FCBOC(F)(F)F

11
FCBOC(F)(F)F
F -1.464 1.348 1.545
C -1.678 0.872 0.261
B -0.472 0.071 -0.322
O 0.638 -0.077 0.460
C 1.712 -0.768 0.009
F 2.641 -0.761 0.942
F 2.217 -0.222 -1.094
F 1.401 -2.030 -0.269
H -1.909 1.722 -0.388
H -2.574 0.244 0.269
H -0.510 -0.397 -1.412